Computed reaction thermochemistry (gas phase, 298.15 K, ±0.02 eV)

| reaction | type | heat of reaction (eV) |
| --- | --- | --- |
| OCC#CCF + ClCl → OC(Cl)C#CCF + Cl | chlorination of a saturated carbon | -1.288 |
| OCC#CCF + C → C#CCO + CCF | exchange of groups with methane | 0.084 |
| OCC#CCO + [H][H] → OCC=CCO | hydrogenation of the C#C bond to C=C | -1.853 |
| OCC#CCO + C → C#CCO + CCO | exchange of groups with methane | 0.164 |
| OCCC#CCC(F)(F)F → C=CC#CCC(F)(F)F + O | loss of water | 0.359 |
| OCCC#CCC(F)(F)F + ClCl → OCC(Cl)C#CCC(F)(F)F + Cl | chlorination of a saturated carbon | -1.154 |
| OCCC#CCC1CC1 → C=CC#CCC1CC1 + O | loss of water | 0.358 |
| OCCC#CCC1CC1 → O=CCC#CCC1CC1 + [H][H] | loss of hydrogen from the alcohol | 0.848 |